# Computed bond lengths and angles (isolated molecules, atoms numbered as in the SMILES, hydrogens last)

## C=C(CO/C=C/[S@](C)=O)OC(F)(F)F

| bond | length (Å) |
| --- | --- |
| C1=C2 | 1.323 |
| C2-C3 | 1.497 |
| C3-O4 | 1.411 |
| O4-C5 | 1.349 |
| C5=C6 | 1.336 |
| C6-S7 | 1.773 |
| S7-C8 | 1.798 |
| S7=O9 | 1.481 |
| C2-O10 | 1.401 |
| O10-C11 | 1.346 |
| C11-F12 | 1.317 |
| C11-F13 | 1.331 |
| C11-F14 | 1.341 |

| angle | value (degrees) |
| --- | --- |
| C1-C2-C3 | 126.8 |
| C1-C2-O10 | 118.3 |
| C3-C2-O10 | 114.7 |
| C2-C3-O4 | 108.2 |
| C3-O4-C5 | 115.5 |
| O4-C5-C6 | 127.4 |
| C5-C6-S7 | 117.1 |
| C6-S7-C8 | 96.6 |
| C6-S7-O9 | 107.1 |
| C8-S7-O9 | 106.5 |
| C2-O10-C11 | 117.9 |
| O10-C11-F12 | 108.0 |
| O10-C11-F13 | 112.5 |
| O10-C11-F14 | 112.4 |

## O=C=C(C[SiH3])c1ccc([N+](=O)[O-])cc1

| bond | length (Å) |
| --- | --- |
| O1=C2 | 1.161 |
| C2=C3 | 1.324 |
| C3-C4 | 1.516 |
| C4-Si5 | 1.886 |
| C3-C6 | 1.466 |
| C6:C7 | 1.405 |
| C7:C8 | 1.382 |
| C8:C9 | 1.389 |
| C9-N10 | 1.463 |
| N10=O11 | 1.223 |
| N10-O12 | 1.223 |
| C9:C13 | 1.383 |
| C13:C14 | 1.388 |
| C14:C6 | 1.399 |

| angle | value (degrees) |
| --- | --- |
| O1-C2-C3 | 179.3 |
| C2-C3-C4 | 117.9 |
| C2-C3-C6 | 118.8 |
| C4-C3-C6 | 123.3 |
| C3-C4-Si5 | 112.5 |
| C3-C6-C7 | 121.3 |
| C3-C6-C14 | 120.3 |
| C7-C6-C14 | 118.4 |
| C6-C7-C8 | 121.2 |
| C7-C8-C9 | 118.8 |
| C8-C9-N10 | 119.1 |
| C8-C9-C13 | 121.7 |
| N10-C9-C13 | 119.2 |
| C9-N10-O11 | 117.6 |

## O=C(O)c1cc2cccc(OC(=O)[C@H]3CCNC3)c2cc1C(=O)O

| bond | length (Å) |
| --- | --- |
| O1=C2 | 1.203 |
| C2-O3 | 1.348 |
| C2-C4 | 1.486 |
| C4:C5 | 1.373 |
| C5:C6 | 1.416 |
| C6:C7 | 1.415 |
| C7:C8 | 1.371 |
| C8:C9 | 1.411 |
| C9:C10 | 1.366 |
| C10-O11 | 1.389 |
| O11-C12 | 1.373 |
| C12=O13 | 1.197 |
| C12-C14 | 1.501 |
| C14-C15 | 1.541 |
| C15-C16 | 1.529 |
| C16-N17 | 1.463 |
| N17-C18 | 1.457 |
| C10:C19 | 1.414 |
| C19:C20 | 1.414 |
| C20:C21 | 1.369 |
| C21-C22 | 1.491 |
| C22=O23 | 1.204 |
| C22-O24 | 1.343 |
| C21:C4 | 1.423 |
| C19:C6 | 1.416 |
| C18-C14 | 1.545 |

| angle | value (degrees) |
| --- | --- |
| O1-C2-O3 | 122.9 |
| O1-C2-C4 | 124.4 |
| O3-C2-C4 | 112.6 |
| C2-C4-C5 | 119.5 |
| C2-C4-C21 | 120.4 |
| C5-C4-C21 | 119.7 |
| C4-C5-C6 | 121.3 |
| C5-C6-C7 | 121.8 |
| C5-C6-C19 | 118.6 |
| C7-C6-C19 | 119.6 |
| C6-C7-C8 | 120.3 |
| C7-C8-C9 | 120.6 |
| C8-C9-C10 | 119.6 |
| C9-C10-O11 | 119.6 |

## CN(C)CSC(=O)CCC#N

| bond | length (Å) |
| --- | --- |
| C1-N2 | 1.451 |
| N2-C3 | 1.454 |
| N2-C4 | 1.420 |
| C4-S5 | 1.866 |
| S5-C6 | 1.762 |
| C6=O7 | 1.209 |
| C6-C8 | 1.518 |
| C8-C9 | 1.529 |
| C9-C10 | 1.464 |
| C10#N11 | 1.156 |

| angle | value (degrees) |
| --- | --- |
| C1-N2-C3 | 111.8 |
| C1-N2-C4 | 113.3 |
| C3-N2-C4 | 113.8 |
| N2-C4-S5 | 116.0 |
| C4-S5-C6 | 100.0 |
| S5-C6-O7 | 124.9 |
| S5-C6-C8 | 113.5 |
| O7-C6-C8 | 121.6 |
| C6-C8-C9 | 110.3 |
| C8-C9-C10 | 111.1 |
| C9-C10-N11 | 177.9 |